Conformers, calculated (gas phase, atoms numbered as in the SMILES, hydrogens last, machine-learned potential, ±0.1 kcal/mol)

**C(=N/[C@@]12CCCCC[C@H]1CCCC2)/c1ncno1**

{"conformer": "1", "shape": "C1-N2-C3-C4 55°; N2-C1-C14-N15 11°; N2 on C3 axial; C4 on C3 equatorial; C8 on C9 equatorial", "relative_energy_kcal_per_mol": 0.00}
{"conformer": "2", "shape": "C1-N2-C3-C4 55°; N2-C1-C14-N15 -171°; N2 on C3 axial; C4 on C3 equatorial; C8 on C9 equatorial", "relative_energy_kcal_per_mol": 0.58}
{"conformer": "3", "shape": "C1-N2-C3-C4 63°; N2-C1-C14-N15 -8°; N2 on C3 axial; C4 on C3 equatorial; C8 on C9 equatorial", "relative_energy_kcal_per_mol": 1.10}
{"conformer": "4", "shape": "C1-N2-C3-C4 46°; N2-C1-C14-N15 23°; N2 on C3 axial; C4 on C3 equatorial; C8 on C9 equatorial", "relative_energy_kcal_per_mol": 1.55}
{"conformer": "5", "shape": "C1-N2-C3-C4 70°; N2-C1-C14-N15 161°; N2 on C3 axial; C4 on C3 equatorial; C8 on C9 equatorial", "relative_energy_kcal_per_mol": 1.84}

**C(=N\[C@@]12CCCCC[C@@H]1CCCC2)/c1ncno1**

{"conformer": "1", "shape": "C1-N2-C3-C4 57°; N2-C1-C14-N15 -178°; N2 on C3 equatorial; C4 on C3 axial; C8 on C9 equatorial", "relative_energy_kcal_per_mol": 0.00}
{"conformer": "2", "shape": "C1-N2-C3-C4 177°; N2-C1-C14-N15 -180°; N2 on C3 equatorial; C4 on C3 axial; C8 on C9 equatorial", "relative_energy_kcal_per_mol": 0.36}
{"conformer": "3", "shape": "C1-N2-C3-C4 17°; N2-C1-C14-N15 2°; N2 on C3 equatorial; C4 on C3 axial; C8 on C9 equatorial", "relative_energy_kcal_per_mol": 0.86}
{"conformer": "4", "shape": "C1-N2-C3-C4 99°; N2-C1-C14-N15 179°; N2 on C3 axial; C4 on C3 equatorial; C8 on C9 axial", "relative_energy_kcal_per_mol": 1.68}
{"conformer": "5", "shape": "C1-N2-C3-C4 177°; N2-C1-C14-N15 -1°; N2 on C3 equatorial; C4 on C3 axial; C8 on C9 equatorial", "relative_energy_kcal_per_mol": 1.89}